Computed geometry (isolated molecules, Å, at the energy minimum)

17
C5H7FO4
O -0.943 -0.959 -2.236
O -0.435 1.207 0.012
C 1.205 -0.121 -1.518
C 0.070 -0.370 -2.485
H 1.431 0.943 -1.502
O 0.367 0.151 -3.688
H -0.381 -0.040 -4.267
H -1.361 -1.044 1.505
H -1.381 1.315 2.430
F 0.481 1.132 3.157
H 0.309 -1.203 2.044
C -0.022 0.160 0.430
C -0.716 0.534 2.792
H 2.080 -0.677 -1.843
C -0.445 -0.490 1.719
O 0.878 -0.602 -0.229
H -1.135 0.065 3.679

Structure: O=C(O)COC(=O)CCF